## Geometry, computed (gas phase, Å, at the energy minimum)

25
C10H12FNO
H -2.2952 0.4553 0.7488
C 1.7330 -0.4973 -1.9988
C 0.8761 1.6311 0.6160
C -1.3098 1.4957 2.3416
C -0.1327 2.1084 2.7223
H -1.7942 -2.1752 -1.1603
N 0.5651 -0.7108 -1.3462
C 0.9668 2.1886 1.8836
C -0.8637 -2.7352 -1.2362
C -1.3805 0.9392 1.0666
C -0.3686 0.3922 -1.1811
C 0.3054 -1.9582 -0.6523
H -0.1102 1.1289 -1.9392
H 1.7183 1.6875 -0.0615
H -2.1425 1.4570 3.0277
O 2.0742 0.5547 -2.5060
F -0.0498 2.6487 3.9496
H 1.8640 2.6837 2.2241
H -0.9960 -3.6709 -0.6950
H 2.3628 -1.3986 -2.0324
H 0.1271 -1.7412 0.4038
H 1.2141 -2.5570 -0.7073
H -0.6861 -2.9631 -2.2857
C -0.2979 1.0013 0.1959
H -1.3795 0.0351 -1.3777
SMILES: CCN(C=O)Cc1ccc(F)cc1

31
C8H17N3O2S
C 0.8721 -1.9355 1.4404
H 0.7091 -1.6366 -0.6740
H 2.8551 -0.7832 0.0121
S 1.9846 0.8046 -1.4713
C 0.3905 1.6190 -1.2566
H 1.3938 1.3053 1.4203
H 3.5481 1.7774 0.3404
H -3.9646 1.2545 -1.6700
H -0.5347 0.5113 1.0885
O -2.1955 2.3940 -0.3451
C 1.9811 -0.1352 0.1044
O -1.9614 -1.9289 -0.6272
H -1.6607 -1.6439 1.4111
N -3.0480 0.8551 -1.7709
H -2.9682 -0.0952 -2.0862
C -0.7399 0.6182 -1.0469
H 1.8783 -2.3521 1.4818
H 0.1734 -2.7684 1.3836
H 0.2260 2.1963 -2.1656
H -2.6036 -2.6009 -0.3952
H -0.7498 -0.0802 -1.8852
H 0.7051 -1.3938 2.3701
C -0.5655 -0.1945 0.2508
C -1.7883 -1.0646 0.4970
H -2.6689 -0.4296 0.6241
N 2.1699 0.6712 1.2907
C -2.0543 1.3800 -1.0042
N 3.3472 1.4688 1.2903
H 0.4246 2.3262 -0.4284
H 4.1101 0.8793 1.5952
C 0.7342 -1.0185 0.2257
SMILES: C[C@H]1[C@H](CO)[C@@H](C(N)=O)CS[C@H]1NN

8
C3H4S
C -0.6061 -0.2298 0.7015
C 0.6674 0.5703 0.8205
H 1.3215 1.0990 1.4847
H -0.6271 -1.2592 1.0481
H -0.3160 -0.6647 -2.3870
H -1.5652 0.2788 0.7425
C 0.3695 0.1523 -0.3707
S 0.7559 0.0533 -2.0396
SMILES: SC1=CC1

24
C9H14O
C 1.7497 2.1070 3.2821
C 0.6608 -0.8327 -0.1932
H -0.2730 -2.1631 -2.3482
H -1.6776 0.3802 0.8452
H -0.6440 1.4211 -1.3449
O 2.6538 -0.2573 0.8575
C 1.3735 1.8552 2.1647
H -1.7681 -1.3720 0.9728
H 1.1566 -1.7882 -0.3237
H 2.8906 0.2772 1.6228
C 1.3782 0.0736 0.4745
H -1.7843 0.4654 -2.2845
C -0.7221 -0.7026 -0.8047
H 1.4787 2.1722 0.1043
C -1.0094 -2.0028 -1.5599
H -0.9761 -2.8577 -0.8838
H -1.9985 -1.9673 -2.0176
H -0.0488 0.3266 -2.5904
H 2.0575 2.3456 4.2699
H -2.7896 -0.5138 -0.1879
C 0.9815 1.4924 0.8012
C -0.8009 0.4497 -1.8110
H -0.0885 1.6291 0.6827
C -1.8001 -0.5379 0.2722
SMILES: C#CC/C(O)=C\C(C)(C)C

29
C9H12ClN2O4P
O -0.6971 -0.5882 2.9983
C 0.9163 -0.5536 -1.4539
C -2.4912 0.2501 1.6133
H 2.3953 3.1934 -4.0156
O 1.5204 -1.1638 0.7628
H -0.2313 0.1307 -4.2597
H 1.3876 3.2036 -2.5487
C -0.6748 -0.3059 0.4999
P 1.8600 0.9488 -3.3624
C 0.1998 1.1162 -4.1010
C -1.2336 -0.2773 1.8067
C -0.3827 -1.9845 3.1690
C 0.3235 -2.1218 4.4912
H 0.5702 -3.1669 4.6700
H 3.1177 2.8014 -2.4536
N -2.6170 0.5045 0.2872
N -1.5345 0.1716 -0.4079
H -0.3080 -1.7683 5.3037
O 1.3980 0.6540 -1.7381
H 1.2446 -1.5435 4.4846
H -0.4558 1.7060 -3.4607
H 0.3069 1.6121 -5.0668
C 0.6570 -0.7118 0.0437
C 2.2156 2.7093 -3.0551
H -3.4203 0.8861 -0.1797
H -1.3166 -2.5507 3.1488
Cl -3.7268 0.5920 2.7210
H 0.2554 -2.3065 2.3479
O 0.7216 -1.4368 -2.2448
SMILES: CCOc1c(C(=O)C(=O)OP(C)C)n[nH]c1Cl